Vibrations (calculated, gas phase, harmonic):

C1CC[C@H]2NCO[C@@H]2CC1, C8H15NO:

Vibrational wavenumbers, cm⁻¹: 88, 115, 192, 222, 276, 305, 360, 372, 448, 488, 517, 637, 717, 767, 805, 836, 864, 898, 921, 944, 966, 1015, 1030, 1046, 1057, 1060, 1111, 1131, 1145, 1163, 1177, 1216, 1224, 1232, 1266, 1290, 1307, 1331, 1349, 1352, 1378, 1385, 1388, 1394, 1396, 1414, 1422, 1475, 1488, 1493, 1498, 1503, 1511, 1539, 2988, 3017, 3020, 3024, 3027, 3031, 3034, 3035, 3068, 3073, 3074, 3088, 3090, 3122, 3489
Zero-point energy: 144.0 kcal/mol
Entropy at 298.15 K (vibrations below 60 cm^-1 counted as 60): 383.0 J/(mol K)
Rotational constants (GHz): 2.284, 1.137, 0.832

C1CC[C@H]2OCN[C@]23NCSC[C@H]3C1, C10H18N2OS:

Vibrational wavenumbers, cm⁻¹: 62, 106, 140, 191, 216, 234, 273, 280, 293, 304, 336, 348, 395, 475, 487, 515, 582, 614, 670, 688, 709, 727, 764, 777, 813, 841, 843, 854, 902, 921, 944, 984, 993, 1004, 1031, 1050, 1070, 1090, 1100, 1104, 1131, 1143, 1166, 1172, 1203, 1213, 1232, 1251, 1260, 1272, 1278, 1305, 1314, 1330, 1343, 1348, 1377, 1383, 1388, 1394, 1404, 1415, 1421, 1461, 1465, 1481, 1489, 1499, 1503, 1508, 1512, 1532, 2981, 3001, 3003, 3015, 3031, 3034, 3045, 3046, 3053, 3071, 3075, 3094, 3098, 3109, 3116, 3136, 3507, 3524
Zero-point energy: 178.5 kcal/mol
Entropy at 298.15 K (vibrations below 60 cm^-1 counted as 60): 446.7 J/(mol K)
Rotational constants (GHz): 1.042, 0.528, 0.442